Enthalpies of homolysis of OCC=Cc1nnns1 (computed, isolated molecules, 298.15 K, ±2 kJ/mol)

| bond | radicals formed | enthalpy of homolysis (kJ/mol) |
| --- | --- | --- |
| C-O | hydroxyl radical, [OH] + [CH2]C=Cc1nnns1 | 314.2 |
| C-C | [CH2]O + [CH]=Cc1nnns1 | 414.0 |
| C-C | [CH]=CCO + [c]1nnns1 | 510.8 |
| O-H | [O]CC=Cc1nnns1 + hydrogen atom, [H] | 442.7 |
| C-H | O[CH]C=Cc1nnns1 + hydrogen atom, [H] | 287.1 |
| C-H | OC[C]=Cc1nnns1 + hydrogen atom, [H] | 452.4 |
| C-H | OCC=[C]c1nnns1 + hydrogen atom, [H] | 457.7 |